Heats of reaction (calculated, gas phase, 298.15 K, ±3 kJ/mol)

reaction                                                    reaction enthalpy (kJ/mol)  Gibbs energy of reaction (kJ/mol)
NNc1cnncn1 + O[N+](=O)[O-] -> NNc1cnnc([N+](=O)[O-])n1 + O  -99.7                       -97.2
NNc1cnns1 + O[N+](=O)[O-] -> NNc1snnc1[N+](=O)[O-] + O      -127.2                      -122.6
NNc1cnsc1CO -> NNc1cnsc1C=O + [H][H]                        48.1                        13.2